Bonds broken and formed, calculated (gas phase, 298.15 K, bond dissociation enthalpies in kcal/mol, ±0.5 kcal/mol)

C#CCC(O)(CN)OC + ClCl -> C#CCC(O)(Cl)OC + NCCl; broken C-C in C#CCC(O)(CN)OC 83.3, Cl-Cl in ClCl 57.8; formed C-Cl in C#CCC(O)(Cl)OC 86.5, C-Cl in NCCl 81.9; ΔH 141.1 - 168.4 = -27.3 kcal/mol